**Computed conformers (gas phase, atoms numbered as in the SMILES, hydrogens last, ±0.1 kcal/mol)**

CC(C)C[C@H](N=O)C1CCC1

conformer	shape	energy above the lowest (kcal/mol)
1	C1-C2-C4-C5 -176°; C2-C4-C5-N6 -87°; C4-C5-N6-O7 139°; C4-C5-C8-C9 -70°	0.00
2	C1-C2-C4-C5 62°; C2-C4-C5-N6 -176°; C4-C5-N6-O7 123°; C4-C5-C8-C9 177°	0.43
3	C1-C2-C4-C5 -61°; C2-C4-C5-N6 -66°; C4-C5-N6-O7 -18°; C4-C5-C8-C9 -173°	0.71
4	C1-C2-C4-C5 -62°; C2-C4-C5-N6 82°; C4-C5-N6-O7 -133°; C4-C5-C8-C9 -59°	1.21
5	C1-C2-C4-C5 -176°; C2-C4-C5-N6 -89°; C4-C5-N6-O7 138°; C4-C5-C8-C9 -63°	1.68

CC(C)C[C@H](N=O)P(C)C

conformer	shape	energy above the lowest (kcal/mol)
1	C1-C2-C4-C5 -176°; C2-C4-C5-N6 -87°; C4-C5-N6-O7 142°; C4-C5-P8-C9 69°	0.00
2	C1-C2-C4-C5 -178°; C2-C4-C5-N6 -173°; C4-C5-N6-O7 -20°; C4-C5-P8-C9 178°	0.55
3	C1-C2-C4-C5 -69°; C2-C4-C5-N6 -85°; C4-C5-N6-O7 -28°; C4-C5-P8-C9 67°	1.05
4	C1-C2-C4-C5 178°; C2-C4-C5-N6 -62°; C4-C5-N6-O7 134°; C4-C5-P8-C9 -74°	1.28
5	C1-C2-C4-C5 60°; C2-C4-C5-N6 -88°; C4-C5-N6-O7 137°; C4-C5-P8-C9 -80°	1.95

CC(C)C[C@H](N=O)c1ccc(C(F)(F)F)cc1

conformer	shape	energy above the lowest (kcal/mol)
1	C1-C2-C4-C5 -177°; C2-C4-C5-N6 175°; C4-C5-N6-O7 107°; C4-C5-C8-C9 -120°; C10-C11-C12-F13 28°	0.00
2	C1-C2-C4-C5 174°; C2-C4-C5-N6 -65°; C4-C5-N6-O7 116°; C4-C5-C8-C9 62°; C10-C11-C12-F13 -35°	0.48
3	C1-C2-C4-C5 61°; C2-C4-C5-N6 -179°; C4-C5-N6-O7 -8°; C4-C5-C8-C9 60°; C10-C11-C12-F13 90°	1.04
4	C1-C2-C4-C5 170°; C2-C4-C5-N6 -165°; C4-C5-N6-O7 119°; C4-C5-C8-C9 53°; C10-C11-C12-F13 -33°	1.56
5	C1-C2-C4-C5 -63°; C2-C4-C5-N6 -68°; C4-C5-N6-O7 -19°; C4-C5-C8-C9 63°; C10-C11-C12-F13 29°	1.66

CC(C)C[C@H](N=O)c1cccs1

conformer	shape	energy above the lowest (kcal/mol)
1	C1-C2-C4-C5 61°; C2-C4-C5-N6 177°; C4-C5-N6-O7 110°; C4-C5-C8-C9 -126°	0.00
2	C1-C2-C4-C5 179°; C2-C4-C5-N6 -60°; C4-C5-N6-O7 124°; C4-C5-C8-C9 -137°	0.41
3	C1-C2-C4-C5 60°; C2-C4-C5-N6 -179°; C4-C5-N6-O7 -7°; C4-C5-C8-C9 -131°	0.99
4	C1-C2-C4-C5 170°; C2-C4-C5-N6 -161°; C4-C5-N6-O7 124°; C4-C5-C8-C9 -139°	1.41
5	C1-C2-C4-C5 176°; C2-C4-C5-N6 -64°; C4-C5-N6-O7 -25°; C4-C5-C8-C9 -140°	1.76

CC(C)N=O

conformer	shape	energy above the lowest (kcal/mol)
1	C1-C2-N4-O5 -122°	0.00
2	C1-C2-N4-O5 -3°	0.17

C[C@H](CC#N)N=O

conformer	shape	energy above the lowest (kcal/mol)
1	C1-C2-C3-C4 64°; C1-C2-N6-O7 120°	0.00
2	C1-C2-C3-C4 63°; C1-C2-N6-O7 -107°	0.61
3	C1-C2-C3-C4 -55°; C1-C2-N6-O7 -5°	1.13
4	C1-C2-C3-C4 178°; C1-C2-N6-O7 -104°	1.32